Reaction enthalpies from bond strengths (computed, gas phase, 298.15 K, bond dissociation enthalpies in kJ/mol, ±2 kJ/mol)

CC(=O)Nc1cscc1C + water, O -> methanol, CO + Cc1cscc1NC=O
Broken: C-C in CC(=O)Nc1cscc1C 370.7, O-H in water, O 496.4
Formed: C-O in methanol, CO 384.1, C-H in Cc1cscc1NC=O 395.7
ΔH = 867.1 - 779.8 = 87.3 kJ/mol

CC(=O)Nc1cscc1C(F)(F)F + hydrogen chloride, Cl -> FC(F)(F)c1cscc1Cl + acetamide, CC(N)=O
Broken: C-N in CC(=O)Nc1cscc1C(F)(F)F 467.6, Cl-H in hydrogen chloride, Cl 431.1
Formed: C-Cl in FC(F)(F)c1cscc1Cl 406.2, N-H in acetamide, CC(N)=O 466.9
ΔH = 898.7 - 873.1 = 25.6 kJ/mol